Conformers of CO[C@]1(F)CCS[C@@H](Cl)C1 (calculated, gas phase, atoms numbered as in the SMILES, hydrogens last, ±0.4 kJ/mol):

conformer: shape | relative energy (kJ/mol)
- 1: C1-O2-C3-F4 -63°; O2 on C3 axial; F4 on C3 equatorial; Cl9 on C8 equatorial | 0.0
- 2: C1-O2-C3-F4 63°; O2 on C3 axial; F4 on C3 equatorial; Cl9 on C8 equatorial | 0.2
- 3: C1-O2-C3-F4 -63°; O2 on C3 equatorial; F4 on C3 axial; Cl9 on C8 axial | 5.1
- 4: C1-O2-C3-F4 164°; O2 on C3 equatorial; F4 on C3 axial; Cl9 on C8 axial | 22.8